# Computed conformers (gas phase, atoms numbered as in the SMILES, hydrogens last, machine-learned potential, ±0.004 eV)

## NCc1nncn1CC/C=N\c1cccc(/C=N\O)c1

conformer: shape, relative energy (eV)
- 1: H21-N1-C2-C3 68°; N1-C2-C3-N4 -125°; C6-N7-C8-C9 -103°; N7-C8-C9-C10 64°; C8-C9-C10-N11 -107°, 0.000
- 2: H21-N1-C2-C3 180°; N1-C2-C3-N4 -116°; C6-N7-C8-C9 -86°; N7-C8-C9-C10 -180°; C8-C9-C10-N11 -106°, 0.066
- 3: H21-N1-C2-C3 66°; N1-C2-C3-N4 -120°; C6-N7-C8-C9 62°; N7-C8-C9-C10 56°; C8-C9-C10-N11 107°, 0.075
- 4: H21-N1-C2-C3 176°; N1-C2-C3-N4 -122°; C6-N7-C8-C9 -83°; N7-C8-C9-C10 -56°; C8-C9-C10-N11 -98°, 0.094

## NCc1nncs1

- 1: H8-N1-C2-C3 -168°; N1-C2-C3-N4 -150°, 0.000
- 2: H8-N1-C2-C3 -58°; N1-C2-C3-N4 0°, 0.018

## NCc1nnn(CCO)c1C(=O)CC#CCOc1nnn[nH]1

- 1: H23-N1-C2-C3 -175°; N1-C2-C3-N4 117°; N5-N6-C7-C8 -73°; N6-C7-C8-O9 61°; C7-C8-O9-H31 -13°; hydrogen bond O9-H···N5 2.04 Å; hydrogen bond N22-H···O9 1.87 Å, 0.000
- 2: H23-N1-C2-C3 -63°; N1-C2-C3-N4 120°; N5-N6-C7-C8 -94°; N6-C7-C8-O9 -176°; C7-C8-O9-H31 73°, 0.119
- 3: H23-N1-C2-C3 -179°; N1-C2-C3-N4 126°; N5-N6-C7-C8 90°; N6-C7-C8-O9 177°; C7-C8-O9-H31 76°; hydrogen bond N22-H···O9 1.90 Å, 0.187
- 4: H23-N1-C2-C3 60°; N1-C2-C3-N4 19°; N5-N6-C7-C8 -62°; N6-C7-C8-O9 -63°; C7-C8-O9-H31 170°, 0.271
- 5: H23-N1-C2-C3 -178°; N1-C2-C3-N4 110°; N5-N6-C7-C8 92°; N6-C7-C8-O9 58°; C7-C8-O9-H31 50°; hydrogen bond O9-H···O12 2.15 Å, 0.290